# Bonds broken and formed (calculated, gas phase, 298.15 K, bond dissociation enthalpies in kJ/mol, from a machine-learned potential, ±1.8 kJ/mol)

CS(=O)CC=O + N (ammonia) -> CS(=O)CC(N)=O + [H][H] (hydrogen); broken C-H in CS(=O)CC=O 373.5, N-H in N (ammonia) 448.6; formed C-N in CS(=O)CC(N)=O 434.0, H-H in [H][H] (hydrogen) 435.4; ΔH 822.1 - 869.4 = -47.3 kJ/mol